Reaction thermochemistry (computed, gas phase, 298.15 K, ±3 kJ/mol):

{"reaction": "CCc1cocc1OC + O[N+](=O)[O-] (nitric acid) -> CCc1c(OC)coc1[N+](=O)[O-] + O (water)", "type": "nitration of the aromatic ring with nitric acid", "reaction_enthalpy_kj_per_mol": -113.4, "gibbs_energy_of_reaction_kj_per_mol": -107.5}
{"reaction": "CCc1cocc1OC + ClCl (chlorine) -> CCc1c(OC)coc1Cl + Cl (hydrogen chloride)", "type": "chlorination of the aromatic ring", "reaction_enthalpy_kj_per_mol": -116.3, "gibbs_energy_of_reaction_kj_per_mol": -114.9}
{"reaction": "CCc1cocc1OC + ClCl (chlorine) -> CCc1coc(Cl)c1OC + Cl (hydrogen chloride)", "type": "chlorination of the aromatic ring", "reaction_enthalpy_kj_per_mol": -101.0, "gibbs_energy_of_reaction_kj_per_mol": -101.1}
{"reaction": "CCc1cocc1OC + C (methane) -> CC (ethane) + COc1cocc1C", "type": "exchange of groups with methane", "reaction_enthalpy_kj_per_mol": 10.5, "gibbs_energy_of_reaction_kj_per_mol": 6.3}
{"reaction": "NS(=O)(=O)c1cnon1 + ClCl (chlorine) -> NS(=O)(=O)c1nonc1Cl + Cl (hydrogen chloride)", "type": "chlorination of the aromatic ring", "reaction_enthalpy_kj_per_mol": -95.5, "gibbs_energy_of_reaction_kj_per_mol": -92.7}
{"reaction": "NS(=O)(=O)c1cnon1 + O[N+](=O)[O-] (nitric acid) -> NS(=O)(=O)c1nonc1[N+](=O)[O-] + O (water)", "type": "nitration of the aromatic ring with nitric acid", "reaction_enthalpy_kj_per_mol": -61.4, "gibbs_energy_of_reaction_kj_per_mol": -53.5}